**Conformers (computed, isolated molecules, atoms numbered as in the SMILES, hydrogens last, ±0.1 kcal/mol)**

CC(C)(C)OC(=O)c1nnsn1:

conformer,shape,relative energy (kcal/mol)
1,C1-C2-O5-C6 180°; C2-O5-C6-O7 0°; O5-C6-C8-N9 -1°,0.00
2,C1-C2-O5-C6 -180°; C2-O5-C6-O7 1°; O5-C6-C8-N9 179°,0.08

CC(C)(C)OC(=O)n1cncn1:

conformer,shape,relative energy (kcal/mol)
1,C1-C2-O5-C6 180°; C2-O5-C6-O7 0°; O5-C6-N8-C9 -180°,0.00
2,C1-C2-O5-C6 -180°; C2-O5-C6-O7 0°; O5-C6-N8-C9 0°,1.05

CC(C)(C)O[C@@H]([C@@H](Cc1cnnnc1)c1nn[nH]n1)C(F)(F)F:

conformer,shape,relative energy (kcal/mol)
1,C1-C2-O5-C6 65°; C2-O5-C6-C7 110°; O5-C6-C7-C8 63°; C6-C7-C8-C9 -158°; C7-C8-C9-C10 75°,0.00
2,C1-C2-O5-C6 -59°; C2-O5-C6-C7 109°; O5-C6-C7-C8 63°; C6-C7-C8-C9 -65°; C7-C8-C9-C10 113°,0.41
3,C1-C2-O5-C6 65°; C2-O5-C6-C7 110°; O5-C6-C7-C8 62°; C6-C7-C8-C9 -156°; C7-C8-C9-C10 78°,0.52
4,C1-C2-O5-C6 65°; C2-O5-C6-C7 110°; O5-C6-C7-C8 64°; C6-C7-C8-C9 -163°; C7-C8-C9-C10 -176°,1.45

CC(C)(C)O[C@@H](CC(=O)c1nnns1)c1ccccc1:

conformer,shape,relative energy (kcal/mol)
1,C1-C2-O5-C6 170°; C2-O5-C6-C7 148°; O5-C6-C7-C8 -56°; C6-C7-C8-O9 115°; C7-C8-C10-N11 -8°,0.00
2,C1-C2-O5-C6 53°; C2-O5-C6-C7 148°; O5-C6-C7-C8 -55°; C6-C7-C8-O9 -74°; C7-C8-C10-N11 13°,0.26
3,C1-C2-O5-C6 171°; C2-O5-C6-C7 145°; O5-C6-C7-C8 177°; C6-C7-C8-O9 76°; C7-C8-C10-N11 -13°,1.00
4,C1-C2-O5-C6 172°; C2-O5-C6-C7 144°; O5-C6-C7-C8 170°; C6-C7-C8-O9 -117°; C7-C8-C10-N11 6°,1.28